# Conformers (calculated, gas phase, atoms numbered as in the SMILES, hydrogens last, machine-learned potential, ±0.1 kcal/mol)

## CO[C@H]1OCNCC[C@H]1/C=N/O

conformer	shape	energy above the lowest (kcal/mol)
1	C1-O2-C3-O4 65°; C8-C9-C10-N11 -123°; C10-N11-O12-H26 -180°	0.00
2	C1-O2-C3-O4 64°; C8-C9-C10-N11 -10°; C10-N11-O12-H26 -179°	1.13
3	C1-O2-C3-O4 63°; C8-C9-C10-N11 -123°; C10-N11-O12-H26 -180°	1.31
4	C1-O2-C3-O4 66°; C8-C9-C10-N11 -10°; C10-N11-O12-H26 -180°	2.69

## CO[C@H]1OCNCC[C@@H]1/C=N/O

conformer	shape	energy above the lowest (kcal/mol)
1	C1-O2-C3-O4 66°; C8-C9-C10-N11 -4°; C10-N11-O12-H26 -179°	0.00
2	C1-O2-C3-O4 65°; C8-C9-C10-N11 114°; C10-N11-O12-H26 -179°	0.58
3	C1-O2-C3-O4 69°; C8-C9-C10-N11 -116°; C10-N11-O12-H26 179°	0.68
4	C1-O2-C3-O4 64°; C8-C9-C10-N11 108°; C10-N11-O12-H26 -179°	1.91
5	C1-O2-C3-O4 63°; C8-C9-C10-N11 -136°; C10-N11-O12-H26 -180°	3.39

## CO[C@H]1ON(C(C)C)[C@H](F)[C@H]1Br

conformer	shape	energy above the lowest (kcal/mol)
1	C1-O2-C3-O4 64°; O4-N5-C6-C7 -173°	0.00
2	C1-O2-C3-O4 68°; O4-N5-C6-C7 -57°	1.00
3	C1-O2-C3-O4 73°; O4-N5-C6-C7 56°	3.14
4	C1-O2-C3-O4 73°; O4-N5-C6-C7 -173°	3.53
5	C1-O2-C3-O4 71°; O4-N5-C6-C7 -174°	4.19

## CO[C@H]1ON[C@H](B(O)O)[C@@H]1Sc1nnc(S(C)(=O)=O)s1

conformer	shape	energy above the lowest (kcal/mol)
1	C1-O2-C3-O4 66°; N5-C6-B7-O8 149°; C6-B7-O8-H27 177°; C6-B7-O9-H28 -10°; C6-C10-S11-C12 -65°; hydrogen bond O9-H···N13 1.93 Å	0.00
2	C1-O2-C3-O4 63°; N5-C6-B7-O8 -155°; C6-B7-O8-H27 8°; C6-B7-O9-H28 1°; C6-C10-S11-C12 104°; hydrogen bond O8-H···N13 1.92 Å	0.01
3	C1-O2-C3-O4 65°; N5-C6-B7-O8 157°; C6-B7-O8-H27 -3°; C6-B7-O9-H28 -179°; C6-C10-S11-C12 174°	2.03
4	C1-O2-C3-O4 65°; N5-C6-B7-O8 -25°; C6-B7-O8-H27 -179°; C6-B7-O9-H28 -3°; C6-C10-S11-C12 175°	2.06
5	C1-O2-C3-O4 64°; N5-C6-B7-O8 -19°; C6-B7-O8-H27 -178°; C6-B7-O9-H28 177°; C6-C10-S11-C12 174°	6.41